Computed proton affinities (isolated molecules, 298.15 K, ±1.9 kJ/mol)

CCCC(C)(C)C(C)=O:

| ion formed | atom | proton affinity (kJ/mol) |
| --- | --- | --- |
| CCCC(C)(C)C(C)=[OH+] | O | 843 |

CCCC(C)(C)CN:

| ion formed | atom | proton affinity (kJ/mol) |
| --- | --- | --- |
| CCCC(C)(C)C[NH3+] | N | 933 |

CCCC(C)(C)CO:

| ion formed | atom | proton affinity (kJ/mol) |
| --- | --- | --- |
| CCCC(C)(C)C[OH2+] | O | 802 |

CCCC(C)(C)N:

| ion formed | atom | proton affinity (kJ/mol) |
| --- | --- | --- |
| CCCC(C)(C)[NH3+] | N | 942 |

CCCC(C)(C)N(C)C:

| ion formed | atom | proton affinity (kJ/mol) |
| --- | --- | --- |
| CCCC(C)(C)[NH+](C)C | N | 986 |

CCCC(C)(C)NC(C)=O:

| ion formed | atom | proton affinity (kJ/mol) |
| --- | --- | --- |
| CCCC(C)(C)NC(C)=[OH+] | O | 911 |

CCCC(C)(C)OC:

| ion formed | atom | proton affinity (kJ/mol) |
| --- | --- | --- |
| CCCC(C)(C)[OH+]C | O | 850 |

CCCC(C)(C)S:

| ion formed | atom | proton affinity (kJ/mol) |
| --- | --- | --- |
| CCCC(C)(C)[SH2+] | S | 824 |